Relaxed molecules, calculated positions (Å). Atoms in no particular order

Positions:
H1 1.460 -2.885 -0.545
C2 -0.860 0.446 -1.322
C3 0.574 0.484 0.725
H4 2.766 -2.892 1.453
C5 1.318 0.495 1.787
H6 2.629 -0.060 0.067
C7 -2.625 1.888 -0.929
H8 -0.244 -0.262 -1.857
H9 1.530 0.852 2.776
H10 -2.465 0.820 -2.797
C11 -2.052 1.027 -1.823
C12 1.793 -0.423 0.668
Si13 1.598 -2.270 0.794
C14 -0.551 0.877 -0.055
H15 0.384 -2.559 1.585
S16 -1.726 1.999 0.522
H17 -3.528 2.463 -1.049

SMILES: [SiH3][C@@H]1C=C1c1cccs1


Positions:
H1 3.195 2.351 0.232
C2 -2.076 0.429 -0.415
C3 -0.621 0.249 -0.400
H4 -2.698 -1.591 -0.297
H5 -4.041 -0.327 -0.412
H6 -0.106 -1.731 -1.153
C7 1.014 -1.453 0.721
C8 1.641 1.380 -0.692
H9 1.741 -2.198 0.435
C10 -0.386 -1.902 1.017
H11 -0.924 -1.372 1.789
N12 2.191 2.276 0.331
H13 2.010 1.900 1.252
H14 1.891 1.812 -1.663
C15 0.154 1.336 -0.571
H16 -2.417 1.456 -0.495
H17 1.405 -0.640 1.315
H18 -0.617 -2.953 0.936
H19 -0.335 2.303 -0.644
C20 -0.092 -1.137 -0.247
H21 2.057 0.370 -0.671
C22 -2.985 -0.552 -0.371

SMILES: C=C/C(=C/CN)C1CC1


Positions:
C1 -2.838 -0.804 0.256
H2 -4.141 -2.492 0.523
C3 -2.673 0.572 0.402
H4 0.416 -1.641 -0.241
H5 1.021 2.112 0.112
C6 -0.279 0.374 0.080
H7 -1.807 -2.654 -0.084
C8 2.211 0.446 -0.204
F9 4.651 -0.782 -0.563
C10 4.761 0.594 -0.493
H11 -4.816 -0.959 1.082
C12 -0.443 -1.009 -0.061
H13 5.180 0.957 -1.430
H14 5.432 0.850 0.325
H15 -1.306 2.223 0.429
H16 2.326 -0.619 -0.327
H17 -3.539 1.197 0.585
O18 3.434 2.486 -0.138
C19 -1.415 1.152 0.314
H20 -4.720 -1.303 -0.639
C21 -4.203 -1.425 0.313
C22 1.020 1.033 -0.003
C23 -1.702 -1.582 0.026
C24 3.427 1.277 -0.261

SMILES: Cc1ccc(/C=C/C(=O)CF)cc1


Positions:
C1 -0.171 -0.656 0.198
S2 2.661 -0.502 -0.061
C3 1.043 0.305 0.012
H4 1.489 2.191 1.017
C5 -0.531 1.405 1.435
H6 -0.876 -0.567 2.231
O7 -1.989 -0.379 -1.378
H8 -0.777 1.852 2.396
H9 1.430 0.782 2.081
H10 -0.963 2.032 0.652
N11 -1.074 -1.738 -4.199
C12 0.969 1.255 1.210
C13 -0.893 -0.802 -1.114
N14 -0.639 -1.600 -3.174
H15 0.200 -1.642 0.478
H16 0.914 0.885 -0.902
N17 -0.076 -1.497 -2.060
C18 -1.043 -0.029 1.298
H19 -2.100 -0.087 1.053
H20 2.424 -1.209 -1.172

SMILES: [N-]=[N+]=NC(=O)[C@@H]1CCC[C@H]1S


Positions:
C1 -0.676 0.024 -2.105
H2 -2.548 0.462 -1.142
H3 -1.322 0.958 0.713
C4 2.377 0.704 2.066
O5 1.214 -0.784 0.243
C6 0.501 -0.118 0.950
O7 0.171 -1.054 -2.407
H8 -0.130 0.827 -1.593
H9 -1.035 0.433 -3.050
O10 0.950 0.685 1.917
H11 0.582 -1.315 -1.574
H12 -2.420 -1.177 -1.819
H13 2.740 -0.289 2.315
C14 -1.881 -0.396 -1.288
O15 -1.552 -0.968 -0.029
H16 2.575 1.399 2.873
C17 -1.015 -0.076 0.897
H18 -1.376 -0.350 1.889
H19 2.846 1.037 1.145

SMILES: COC(=O)COCCO


Positions:
H1 0.259 0.166 -4.210
O2 0.313 3.951 -1.661
C3 0.544 -0.256 -2.162
C4 -2.192 -1.502 0.740
C5 0.528 1.134 -1.742
N6 -2.620 -3.568 1.998
C7 -0.115 -0.311 1.041
C8 -0.516 -2.331 2.298
C9 0.402 -0.592 -3.451
H10 0.442 1.887 -2.523
C11 -1.358 -0.438 0.421
C12 2.433 3.616 -0.151
S13 0.655 3.413 -0.325
C14 0.779 0.857 0.779
H15 2.896 3.234 -1.058
C16 -1.748 -2.430 1.667
H17 0.429 -1.623 -3.769
C18 0.298 -1.253 1.986
O19 -3.701 -3.632 1.432
H20 2.766 3.078 0.732
C21 0.655 1.612 -0.493
H22 -0.221 -3.081 3.015
H23 1.255 -1.125 2.468
H24 -3.163 -1.619 0.286
H25 2.607 4.685 -0.053
O26 1.565 1.227 1.635
O27 -2.208 -4.374 2.817
H28 0.692 -1.027 -1.419
H29 -1.679 0.299 -0.301

SMILES: C=C/C=C(\C(=O)c1ccc([N+](=O)[O-])cc1)[S@@](C)=O


Positions:
H1 1.156 -0.338 1.434
H2 -1.722 0.262 -0.982
H3 -0.796 -0.271 -2.378
C4 1.647 -0.527 -1.197
H5 -0.403 1.261 -1.607
H6 -0.799 0.088 2.697
C7 -0.721 0.235 -1.416
C8 0.275 -0.504 -0.523
H9 -1.734 -0.336 1.272
H10 -1.179 -2.009 0.123
C11 -0.928 0.294 1.634
H12 2.379 -1.033 -0.568
C13 0.812 1.633 0.735
C14 -1.328 1.742 1.502
C15 0.386 0.182 0.865
O16 -0.250 2.468 1.036
H17 -0.214 -2.463 -1.274
O18 -2.367 2.261 1.752
H19 0.511 -2.483 0.334
H20 2.015 0.474 -1.402
H21 1.577 -1.070 -2.140
O22 1.867 2.082 0.416
C23 -0.183 -1.947 -0.314

SMILES: CC(C)(C)[C@@H]1CC(=O)OC1=O


Positions:
H1 0.470 0.487 -2.730
O2 1.898 -2.834 -1.244
H3 -1.074 2.004 -1.656
C4 -0.247 0.192 2.215
C5 -0.422 -0.278 -0.247
C6 -0.883 0.307 1.051
H7 -1.799 0.883 0.986
H8 -0.634 0.666 3.104
Si9 0.077 1.105 -1.449
C10 1.273 -1.999 -0.711
H11 0.667 -0.378 2.296
H12 1.210 1.845 -0.869
H13 -1.249 -0.838 -0.692
N14 0.712 -1.161 -0.054

SMILES: C=C[C@@H]([SiH3])N=C=O